Calculated conformers (isolated molecules, atoms numbered as in the SMILES, hydrogens last, ±0.1 kcal/mol)

C[C@H]1C[C@H](C#N)CC[C@@H]1S

conformer: shape, ΔE (kcal/mol)
- 1: C8-C9-S10-H23 -60°; C1 on C2 equatorial; C5 on C4 axial; S10 on C9 equatorial, 0.00
- 2: C8-C9-S10-H23 167°; C1 on C2 equatorial; C5 on C4 axial; S10 on C9 equatorial, 0.51
- 3: C8-C9-S10-H23 66°, 5.71
- 4: C8-C9-S10-H23 -66°, 5.89
- 5: C8-C9-S10-H23 -60°, 6.15

C[C@H]1C[C@@H](C#N)CC[C@H]1S

- 1: C8-C9-S10-H23 63°; C1 on C2 equatorial; C5 on C4 equatorial; S10 on C9 axial, 0.00
- 2: C8-C9-S10-H23 -56°; C1 on C2 equatorial; C5 on C4 equatorial; S10 on C9 axial, 0.06
- 3: C8-C9-S10-H23 -168°, 5.54
- 4: C8-C9-S10-H23 57°, 6.15
- 5: C8-C9-S10-H23 -42°, 6.18

C[C@H]1C[C@@H](C#N)CC[C@@H]1S

- 1: C8-C9-S10-H23 -60°; C1 on C2 equatorial; C5 on C4 equatorial; S10 on C9 equatorial, 0.00
- 2: C8-C9-S10-H23 48°; C1 on C2 equatorial; C5 on C4 equatorial; S10 on C9 equatorial, 0.17
- 3: C8-C9-S10-H23 173°; C1 on C2 axial; C5 on C4 axial; S10 on C9 axial, 2.41
- 4: C8-C9-S10-H23 58°; C1 on C2 axial; C5 on C4 axial; S10 on C9 axial, 2.43
- 5: C8-C9-S10-H23 -66°; C1 on C2 axial; C5 on C4 axial; S10 on C9 axial, 2.96

C[C@H]1C[C@H](Cc2ccccc2)CC[C@H]1F

- 1: C3-C4-C5-C6 61°; C4-C5-C6-C7 -105°; C1 on C2 equatorial; C5 on C4 axial; F15 on C14 axial, 0.00
- 2: C3-C4-C5-C6 64°; C4-C5-C6-C7 72°; C1 on C2 axial; C5 on C4 equatorial; F15 on C14 equatorial, 0.12
- 3: C3-C4-C5-C6 173°; C4-C5-C6-C7 105°; C1 on C2 equatorial; C5 on C4 axial; F15 on C14 axial, 0.12
- 4: C3-C4-C5-C6 174°; C4-C5-C6-C7 104°; C1 on C2 axial; C5 on C4 equatorial; F15 on C14 equatorial, 0.14
- 5: C3-C4-C5-C6 -64°; C4-C5-C6-C7 -90°; C1 on C2 equatorial; C5 on C4 axial; F15 on C14 axial, 2.93

C[C@H]1CC[C@H](C(=O)O)[C@H](C)C1

- 1: C4-C5-C6-O7 -11°; C5-C6-O8-H21 179°; C1 on C2 equatorial; C6 on C5 equatorial; C10 on C9 axial, 0.00
- 2: C4-C5-C6-O7 175°; C5-C6-O8-H21 -180°; C1 on C2 equatorial; C6 on C5 equatorial; C10 on C9 axial, 1.05
- 3: C4-C5-C6-O7 -90°; C5-C6-O8-H21 -177°; C1 on C2 axial; C6 on C5 axial; C10 on C9 equatorial, 1.93
- 4: C4-C5-C6-O7 107°; C5-C6-O8-H21 179°; C1 on C2 axial; C6 on C5 axial; C10 on C9 equatorial, 3.33
- 5: C4-C5-C6-O7 -11°; C5-C6-O8-H21 -1°; C1 on C2 equatorial; C6 on C5 equatorial; C10 on C9 axial, 4.77

C[C@H]1CC[C@H](C(F)(F)F)[C@H](C(=O)O)C1

- 1: C4-C5-C6-F7 -61°; C5-C10-C11-O12 -65°; C10-C11-O13-H25 -180°; C1 on C2 equatorial; C6 on C5 equatorial; C11 on C10 axial, 0.00
- 2: C4-C5-C6-F7 -62°; C5-C10-C11-O12 124°; C10-C11-O13-H25 180°; C1 on C2 equatorial; C6 on C5 equatorial; C11 on C10 axial, 1.49
- 3: C4-C5-C6-F7 175°; C5-C10-C11-O12 -121°; C10-C11-O13-H25 -179°; C1 on C2 axial; C6 on C5 axial; C11 on C10 equatorial, 2.78
- 4: C4-C5-C6-F7 56°; C5-C10-C11-O12 67°; C10-C11-O13-H25 179°; C1 on C2 axial; C6 on C5 axial; C11 on C10 equatorial, 3.71
- 5: C4-C5-C6-F7 68°; C5-C10-C11-O12 -86°; C10-C11-O13-H25 -5°; C1 on C2 equatorial; C6 on C5 equatorial; C11 on C10 axial, 4.58